**Geometry and vibrations of COC(=O)[C@@H](O)Cc1ccnc(N(C)CC(N)=O)n1, C11H16N4O4, computed (gas phase, Å, at the energy minimum)**

Vibrational wavenumbers, cm⁻¹: 12, 24, 36, 46, 58, 77, 104, 108, 131, 139, 157, 166, 202, 215, 234, 273, 293, 330, 343, 360, 392, 431, 456, 459, 494, 520, 536, 563, 571, 585, 663, 675, 695, 733, 770, 808, 811, 832, 866, 891, 917, 942, 976, 999, 1004, 1010, 1043, 1071, 1115, 1128, 1134, 1152, 1174, 1186, 1211, 1215, 1232, 1240, 1252, 1270, 1283, 1316, 1352, 1379, 1384, 1395, 1410, 1453, 1467, 1472, 1476, 1481, 1490, 1496, 1501, 1509, 1524, 1581, 1611, 1627, 1637, 1769, 1812, 3035, 3060, 3064, 3086, 3088, 3119, 3123, 3147, 3149, 3156, 3169, 3180, 3224, 3538, 3668, 3706
Zero-point energy: 7.704 eV
Entropy at 298.15 K (vibrations below 60 cm^-1 counted as 60): 600.1 J/(mol K)
Rotational constants (GHz): 0.766, 0.204, 0.189

35
C11H16N4O4
C 2.2738 2.4611 -3.2063
O 2.7611 1.2739 -2.5700
C 2.5202 1.2145 -1.2478
O 1.9623 2.0773 -0.6266
C 3.0073 -0.1143 -0.6813
O 3.0553 -0.0899 0.7123
C 2.1178 -1.2496 -1.2201
C 0.6608 -0.9993 -0.9536
C -0.2985 -1.0874 -1.9571
C -1.6099 -0.8444 -1.5795
N -1.9657 -0.5076 -0.3438
C -0.9556 -0.3836 0.5447
N -1.2637 0.0320 1.7915
C -0.2409 0.0864 2.8228
C -2.5909 0.5258 2.1121
C -3.4796 -0.5768 2.6800
N -3.9285 -1.4506 1.7484
O -3.7396 -0.6506 3.8664
N 0.3384 -0.6518 0.2936
H 2.5526 2.3693 -4.2495
H 2.7292 3.3415 -2.7616
H 1.1938 2.5268 -3.1001
H 4.0231 -0.2738 -1.0415
H 2.1326 -0.0970 1.0080
H 2.2801 -1.3721 -2.2892
H 2.4279 -2.1641 -0.7129
H -0.0381 -1.3505 -2.9700
H -2.4177 -0.9309 -2.2959
H 0.3618 -0.8173 2.8051
H -0.7389 0.1582 3.7854
H 0.4155 0.9477 2.6863
H -3.0390 0.9479 1.2155
H -2.4991 1.2957 2.8730
H -3.5866 -1.3786 0.8030
H -4.4212 -2.2678 2.0587